# Calculated electron affinities of radicals (isolated molecules, 298.15 K, machine-learned potential, ±0.5 kcal/mol)

| radical | anion | electron affinity (kcal/mol) |
| --- | --- | --- |
| [O]C(=O)CC1COO1 | O=C([O-])CC1COO1 | 91.0 |
| O=C(O)[CH]C1COO1 | O=C(O)[CH-]C1COO1 | 60.0 |
| [C]#CC1CCC(S)C1 | [C-]#CC1CCC(S)C1 | 74.4 |
| C#CC1CCC([S])C1 | C#CC1CCC([S-])C1 | 53.4 |